Computed enthalpies of homolysis (isolated molecules, 298.15 K, machine-learned potential, ±0.4 kcal/mol)

C#Cc1c[nH]cn1:

| bond | radicals formed | enthalpy of homolysis (kcal/mol) |
| --- | --- | --- |
| N-H | C#CC1=C[N]C=N1 + hydrogen atom, [H] | 93.6 |
| C-H | C#Cc1c[nH][c]n1 + hydrogen atom, [H] | 117.0 |
| C-H | C#Cc1[c][nH]cn1 + hydrogen atom, [H] | 121.2 |
| C-H | [C]#Cc1c[nH]cn1 + hydrogen atom, [H] | 128.8 |
| C-C | [C]#C + [c]1c[nH]cn1 | 144.1 |

CC(C)CC=CN:

| bond | radicals formed | enthalpy of homolysis (kcal/mol) |
| --- | --- | --- |
| C-C | isopropyl radical, C[CH]C + [CH2]C=CN | 70.2 |
| C-H | CC(C)[CH]C=CN + hydrogen atom, [H] | 84.4 |
| N-H | CC(C)CC=C[NH] + hydrogen atom, [H] | 86.2 |
| C-C | methyl radical, [CH3] + C[CH]CC=CN | 88.9 |
| C-H | C[C](C)CC=CN + hydrogen atom, [H] | 97.4 |
| C-N | [CH]=CCC(C)C + amino radical, [NH2] | 101.6 |
| C-H | [CH2]C(C)CC=CN + hydrogen atom, [H] | 101.7 |
| C-C | [CH2]C(C)C + [CH]=CN | 101.9 |
| C-H | CC(C)CC=[C]N + hydrogen atom, [H] | 106.7 |
| C-H | CC(C)C[C]=CN + hydrogen atom, [H] | 109.9 |

N#CCC=S:

| bond | radicals formed | enthalpy of homolysis (kcal/mol) |
| --- | --- | --- |
| C-C | [CH2]C#N + [CH]=S | 75.0 |
| C-H | N#C[CH]C=S + hydrogen atom, [H] | 77.8 |
| C-H | N#CC[C]=S + hydrogen atom, [H] | 93.3 |
| C-C | [C]#N + [CH2]C=S | 97.6 |

ON=Cc1ccno1:

| bond | radicals formed | enthalpy of homolysis (kcal/mol) |
| --- | --- | --- |
| N-O | hydroxyl radical, [OH] + [N]=Cc1ccno1 | 64.5 |
| O-H | [O]N=Cc1ccno1 + hydrogen atom, [H] | 83.5 |
| C-H | ON=[C]c1ccno1 + hydrogen atom, [H] | 107.5 |
| C-H | ON=Cc1c[c]no1 + hydrogen atom, [H] | 117.3 |
| C-C | [CH]=NO + [c]1ccno1 | 118.1 |
| C-H | ON=Cc1[c]cno1 + hydrogen atom, [H] | 121.8 |

NCc1ncc(F)cn1:

| bond | radicals formed | enthalpy of homolysis (kcal/mol) |
| --- | --- | --- |
| C-N | amino radical, [NH2] + [CH2]c1ncc(F)cn1 | 75.9 |
| C-H | N[CH]c1ncc(F)cn1 + hydrogen atom, [H] | 76.4 |
| C-C | [CH2]N + Fc1cn[c]nc1 | 95.8 |
| N-H | [NH]Cc1ncc(F)cn1 + hydrogen atom, [H] | 100.1 |
| C-H | NCc1n[c]c(F)cn1 + hydrogen atom, [H] | 107.0 |
| C-F | NCc1nc[c]cn1 + fluorine atom, [F] | 124.9 |

C#CCC#CC:

| bond | radicals formed | enthalpy of homolysis (kcal/mol) |
| --- | --- | --- |
| C-H | C#C[CH]C#CC + hydrogen atom, [H] | 80.2 |
| C-H | C#CCC#C[CH2] + hydrogen atom, [H] | 91.2 |
| C-C | C#C[CH2] + [C]#CC | 110.3 |
| C-C | [C]#C + [CH2]C#CC | 110.7 |
| C-C | [C]#CCC#C + methyl radical, [CH3] | 126.0 |
| C-H | [C]#CCC#CC + hydrogen atom, [H] | 133.4 |

CS(=O)(=O)c1ccon1:

| bond | radicals formed | enthalpy of homolysis (kcal/mol) |
| --- | --- | --- |
| C-S | methyl radical, [CH3] + O=[S](=O)c1ccon1 | 76.0 |
| C-S | C[S](=O)=O + [c]1ccon1 | 81.7 |
| C-H | [CH2]S(=O)(=O)c1ccon1 + hydrogen atom, [H] | 105.2 |
| C-H | CS(=O)(=O)c1c[c]on1 + hydrogen atom, [H] | 119.8 |
| C-H | CS(=O)(=O)c1[c]con1 + hydrogen atom, [H] | 123.6 |

CC(=N)c1ccncc1:

| bond | radicals formed | enthalpy of homolysis (kcal/mol) |
| --- | --- | --- |
| C-C | methyl radical, [CH3] + N=[C]c1ccncc1 | 89.9 |
| N-H | CC(=[N])c1ccncc1 + hydrogen atom, [H] | 91.9 |
| C-H | [CH2]C(=N)c1ccncc1 + hydrogen atom, [H] | 93.3 |
| C-C | C[C]=N + [c]1ccncc1 | 101.2 |
| C-H | CC(=N)c1c[c]ncc1 + hydrogen atom, [H] | 107.3 |
| C-H | CC(=N)c1[c]cncc1 + hydrogen atom, [H] | 112.2 |